# Geometry and vibrations, calculated (gas phase, Å, at the energy minimum)

## CCCC(=O)NCC(C)C, C8H17NO

Vibrational wavenumbers, cm⁻¹: 37, 43, 60, 78, 120, 189, 219, 243, 261, 280, 306, 319, 371, 410, 420, 441, 536, 617, 679, 794, 833, 869, 893, 911, 933, 951, 972, 985, 1064, 1084, 1104, 1140, 1160, 1190, 1208, 1230, 1268, 1299, 1307, 1336, 1378, 1380, 1398, 1407, 1410, 1418, 1427, 1471, 1482, 1491, 1493, 1499, 1506, 1510, 1515, 1518, 1560, 1744, 3006, 3029, 3032, 3033, 3036, 3043, 3053, 3080, 3095, 3100, 3109, 3112, 3115, 3115, 3118, 3121, 3655
Zero-point energy: 643.7 kJ/mol
Entropy at 298.15 K (vibrations below 60 cm^-1 counted as 60): 461.9 J/(mol K)
Rotational constants (GHz): 2.538, 0.645, 0.583

27
C8H17NO
H 1.3947 2.1333 1.1232
H 0.1024 2.9501 3.1099
C -0.2177 2.0627 2.5622
N 1.2624 -0.1350 0.0493
H -0.9542 3.1207 0.8183
H 0.5926 -0.4810 -2.5597
H -1.2088 0.1678 -0.9694
C 0.9932 1.4478 1.8735
C 1.0832 -1.3717 -0.6820
H 1.8390 0.5857 -0.3443
H 1.1119 -2.8816 -2.9572
H 2.0610 -1.7393 -0.9987
H -1.6788 -1.5196 -0.8051
C -1.3189 2.4257 1.5767
C 0.6577 0.1106 1.2409
H 1.7866 1.2625 2.6005
H -2.1609 2.8951 2.0825
H -0.5159 -2.4972 -3.5200
H -0.2912 -3.3470 -1.9930
C 0.1183 -2.5666 -2.6372
C -1.2318 -0.7921 -1.4836
H -1.8765 -0.6938 -2.3569
C 0.1642 -1.2382 -1.8939
H 0.6615 -2.0893 0.0213
H -1.6903 1.5341 1.0718
O -0.0862 -0.6915 1.7801
H -0.5974 1.3476 3.2907

## CC(C)[C@@H](N)c1nnc[nH]1, C6H12N4

Vibrational wavenumbers, cm⁻¹: 58, 76, 137, 184, 228, 248, 290, 298, 304, 323, 418, 476, 586, 610, 680, 696, 787, 815, 840, 906, 932, 963, 976, 992, 1028, 1040, 1050, 1089, 1116, 1170, 1210, 1221, 1226, 1303, 1357, 1368, 1382, 1408, 1418, 1429, 1443, 1494, 1505, 1516, 1517, 1527, 1577, 1662, 3026, 3027, 3030, 3061, 3096, 3103, 3114, 3127, 3277, 3501, 3592, 3661
Zero-point energy: 499.4 kJ/mol
Entropy at 298.15 K (vibrations below 60 cm^-1 counted as 60): 410.7 J/(mol K)
Rotational constants (GHz): 2.784, 0.879, 0.766

22
C6H12N4
C 1.1194 -0.4877 0.3702
C 2.2981 0.0674 1.1580
N -1.5609 -1.5900 -0.1011
C 1.4631 -0.6113 -1.1089
N -2.8487 -1.7498 -0.5864
H 0.5238 2.2964 0.6570
H 2.5784 1.0602 0.8002
H 2.0718 0.1407 2.2224
H -0.2797 0.4389 1.6924
H 0.2315 1.7542 -0.8458
N -2.4670 0.3895 -0.3102
H 2.3105 -1.2831 -1.2398
H 1.7527 0.3527 -1.5332
H 3.1701 -0.5750 1.0436
H 0.8788 -1.4848 0.7440
H -4.3532 -0.3334 -1.0565
C -0.1384 0.3614 0.6102
C -3.3632 -0.5554 -0.7009
N -0.1135 1.7377 0.1064
H -2.5413 1.3912 -0.2993
C -1.3592 -0.3075 0.0571
H 0.6270 -1.0123 -1.6794

## O=C(N[C@@H]1CCOC1)O[C@@H]1CO[C@@H]2CCCCC[C@H]21, C14H23NO4

Vibrational wavenumbers, cm⁻¹: 15, 23, 36, 43, 61, 85, 106, 122, 129, 176, 188, 223, 246, 280, 303, 315, 335, 389, 401, 449, 460, 488, 499, 513, 557, 630, 680, 702, 737, 749, 777, 790, 798, 832, 867, 876, 895, 915, 923, 936, 958, 959, 990, 994, 1022, 1029, 1040, 1046, 1069, 1077, 1094, 1096, 1110, 1125, 1138, 1144, 1163, 1177, 1180, 1205, 1214, 1236, 1241, 1245, 1255, 1266, 1271, 1281, 1287, 1302, 1309, 1315, 1323, 1334, 1351, 1355, 1363, 1375, 1385, 1389, 1396, 1399, 1400, 1406, 1427, 1436, 1490, 1493, 1498, 1502, 1506, 1506, 1508, 1512, 1530, 1545, 1779, 2925, 2996, 3014, 3018, 3022, 3026, 3034, 3036, 3039, 3044, 3059, 3069, 3079, 3080, 3082, 3084, 3088, 3120, 3126, 3130, 3136, 3139, 3630
Zero-point energy: 972.4 kJ/mol
Entropy at 298.15 K (vibrations below 60 cm^-1 counted as 60): 575.1 J/(mol K)
Rotational constants (GHz): 0.884, 0.149, 0.142

42
C14H23NO4
H 0.9811 2.4096 1.0296
H 1.1689 6.6825 1.0522
C 0.9431 -2.6970 -0.2380
C 1.2095 3.9841 -0.3721
H -1.9840 0.6834 -1.2211
H 1.5878 -3.2571 1.7381
C -0.2790 -4.2539 1.4614
H 1.2869 5.6166 2.4655
C -1.5882 -0.2772 -1.5402
H -0.0438 -5.1251 2.0748
C -1.3420 -4.6343 0.4263
C -0.1657 -0.5213 -1.0125
C -0.2823 -1.7970 -0.1868
H -1.5991 -0.3201 -2.6316
H 0.9332 -3.2194 -1.1990
H -0.1290 5.6121 -0.8821
H -0.9829 4.1047 -0.4566
C -2.2443 -3.4662 0.0306
H -0.8693 -5.0657 -0.4615
H 2.8352 5.3781 0.0514
O -2.4023 -1.3101 -0.9969
C 2.1142 4.7710 0.5932
O 0.4129 1.8501 -1.9926
H 1.8461 -2.0834 -0.2379
C -1.5383 -2.4184 -0.7922
H -0.7177 -3.5209 2.1433
H -3.1022 -3.8260 -0.5390
H -1.9747 -5.4183 0.8436
H 0.5386 -0.6330 -1.8359
C 1.0435 -3.7123 0.9083
C 0.5885 1.6795 -0.8062
H -1.2645 -2.8518 -1.7692
H 1.5729 3.9823 -1.3953
H -0.5098 -1.4962 0.8398
H 1.6562 -4.5501 0.5692
C 1.1278 5.6428 1.3914
O 0.3164 0.5263 -0.1580
H 2.6686 4.0877 1.2328
H -2.6348 -2.9881 0.9324
O -0.1625 5.1076 1.1283
N 1.1037 2.5993 0.0493
C -0.1189 4.7254 -0.2367